# Heats of reaction, computed (isolated molecules, 298.15 K, ±2 to 5 kJ/mol)

| reaction | reaction enthalpy (kJ/mol) |
| --- | --- |
| N#Cc1ccc(C(=O)C(=O)c2ccnc(Cl)c2)cc1 + hydrogen chloride (Cl) → N#Cc1ccc(C(=O)C(=O)c2ccncc2)cc1 + chlorine (ClCl) | 125 |
| CC(C)(C)n1cc([N+](=O)[O-])cn1 + water (O) → CC(C)(C)n1cccn1 + nitric acid (O[N+](=O)[O-]) | 123 |
| NNc1sncc1OCCl + hydrogen chloride (Cl) → COc1cnsc1NN + chlorine (ClCl) | 134 |
| CC(Br)CO[Si](C)(C)C → CC=CO[Si](C)(C)C + hydrogen bromide (Br) | 63 |
| O=C(CSCCO)OCCl + hydrogen chloride (Cl) → COC(=O)CSCCO + chlorine (ClCl) | 114 |
| O=[N+]([O-])C1CCCCCNC1 → O=[N+]([O-])C1CNC2CCC2C1 + hydrogen ([H][H]) | 104 |
| ethane (CC) + CC(C)C1CCN(C(C)(C)C)CC1 → CC(C)(C)C1CCN(C(C)(C)C)CC1 + methane (C) | -16 |
| CC(=O)NC(Cl)C(=O)c1cccc(S)c1 + hydrogen chloride (Cl) → CC(=O)NCC(=O)c1cccc(S)c1 + chlorine (ClCl) | 118 |
| C=Cc1cncc(NC(C)=O)c1 → C#Cc1cncc(NC(C)=O)c1 + hydrogen ([H][H]) | 175 |
| CC1c2c(O)[nH]c([N+](=O)[O-])c2CCC1(C=NO)C(F)(F)F + water (O) → CC1c2c(c[nH]c2O)CCC1(C=NO)C(F)(F)F + nitric acid (O[N+](=O)[O-]) | 143 |
| CC(C)(Cl)NC(N)=O → C=C(C)NC(N)=O + hydrogen chloride (Cl) | 65 |
| CCCCNc1cccc([N+](=O)[O-])c1 → O=[N+]([O-])c1cccc(NCC2CC2)c1 + hydrogen ([H][H]) | 149 |